Relaxed molecules, computed positions (nm). Atoms in no particular order

atom  x (nm)   y (nm)   z (nm)
H1    -0.2785  -0.0029  0.2769
N2    -0.0092  0.0636   -0.1561
H3    0.2775   -0.0784  -0.0816
H4    -0.1329  -0.2785  -0.1076
C5    -0.1188  -0.0485  0.1418
H6    0.2483   0.0402   -0.2122
H7    0.2746   0.3024   -0.1671
C8    0.2213   0.0097   -0.1115
O9    0.4191   0.1373   -0.0012
C10   -0.0808  -0.1272  0.0341
H11   0.2397   0.3657   -0.0036
H12   -0.0477  0.0214   0.1836
H13   -0.3632  -0.3041  -0.0156
O14   0.2053   0.1210   0.1246
C15   -0.2474  -0.0630  0.1927
C16   0.0739   -0.0116  -0.0978
C17   -0.2951  -0.2327  0.0281
S18   0.2759   0.1381   0.0008
C19   -0.3353  -0.1549  0.1361
H20   -0.1054  0.0387   -0.1335
O21   0.0493   -0.1159  -0.0138
H22   0.1124   0.2776   -0.0943
C23   -0.1668  -0.2190  -0.0240
H24   -0.4350  -0.1660  0.1763
C25   0.2189   0.2865   -0.0752

SMILES: CS(=O)(=O)CC(=N)Oc1ccccc1

---

atom  x (nm)   y (nm)   z (nm)
H1    0.0589   -0.0015  0.7336
C2    0.0609   -0.0669  -0.5511
H3    0.0607   -0.0454  0.0613
C4    0.0112   -0.0027  0.4668
H5    -0.0758  0.0243   0.5259
C6    0.1439   -0.0276  0.6720
H7    -0.1667  -0.0038  -0.1406
H8    -0.0941  0.2314   -0.5115
H9    0.2200   -0.0585  0.4788
H10   0.2368   -0.0502  0.7220
H11   -0.0012  0.0860   -0.6889
C12   0.1334   -0.0317  0.5385
C13   -0.0399  -0.0211  0.0301
H14   0.0880   -0.0354  0.2748
H15   -0.2384  0.0387   0.0889
C16   0.0659   -0.1075  -0.4186
C17   0.0003   -0.0081  0.3323
C18   -0.1223  0.0206   0.2618
C19   -0.1401  0.0148   0.1279
H20   0.1103   -0.2016  -0.3898
O21   0.0239   -0.0702  -0.1906
C22   -0.0449  0.0970   -0.3524
C23   0.0124   -0.0254  -0.3199
H24   -0.2071  0.0491   0.3230
H25   -0.0829  0.1620   -0.2748
H26   0.1024   -0.1308  -0.6278
C27   0.0026   0.0548   -0.5855
C28   -0.0687  -0.0268  -0.1004
C29   -0.0498  0.1361   -0.4860

SMILES: C=C/C=C/C=C\C=C\Oc1ccccc1

---

atom  x (nm)   y (nm)   z (nm)
H1    -0.0153  -0.0611  -0.1336
C2    -0.1788  0.0980   0.0007
O3    -0.0530  0.1661   -0.0035
F4    0.2226   -0.1419  -0.1085
H5    -0.0427  0.0310   0.1588
C6    0.0137   -0.0703  -0.0287
H7    0.1957   0.0470   -0.0492
Br8   0.2325   -0.0864  0.1554
C9    0.1634   -0.0533  -0.0234
H10   -0.0121  -0.1705  0.0058
H11   -0.2176  0.0680   -0.0958
C12   -0.0578  0.0341   0.0516
H13   -0.2505  0.1395   0.0703

SMILES: F[C@H](Br)C[C@@H]1CO1

---

atom  x (nm)   y (nm)   z (nm)
F1    0.1948   0.1546   0.2571
C2    -0.2987  -0.1519  -0.0507
C3    0.1221   0.0060   0.0033
H4    -0.3622  -0.1916  0.0264
H5    -0.1920  -0.0574  -0.3470
C6    0.2704   0.0055   0.0315
H7    0.0929   -0.0135  -0.0985
H8    -0.4171  -0.1704  -0.2415
C9    0.1787   0.2233   0.1407
H10   -0.1498  -0.1218  0.1767
H11   0.3007   -0.0255  0.1303
C12   0.1984   0.1360   0.0212
C13   -0.0959  -0.0884  0.0889
H14   0.0808   0.2711   0.1443
H15   0.2125   0.1942   -0.0687
C16   0.0289   -0.0421  0.1069
C17   -0.3274  -0.1408  -0.1901
C18   -0.1731  -0.1017  -0.0323
F19   0.2726   0.3220   0.1404
O20   -0.1225  -0.0603  -0.1523
C21   -0.2176  -0.0849  -0.2463
H22   0.3375   -0.0217  -0.0485
H23   0.0660   -0.0406  0.2086

SMILES: FC(F)[C@H]1C[C@H]1/C=C\c1ccco1

---

atom  x (nm)   y (nm)   z (nm)
H1    0.0024   -0.1500  0.0013
H2    0.1011   0.0929   -0.1648
C3    0.0152   -0.0449  -0.0227
H4    0.2407   0.0883   -0.3887
Si5   0.2381   -0.0589  -0.3777
H6    -0.1253  -0.0879  0.2032
C7    -0.1121  0.0167   0.1783
H8    0.1293   -0.2091  -0.1994
H9    -0.0250  0.1534   0.0345
C10   0.0894   -0.0129  -0.1426
H11   -0.1521  0.2156   0.2352
C12   -0.1648  0.1107   0.2593
H13   -0.3553  0.0329   0.5657
H14   0.1750   -0.1160  -0.4985
C15   0.1433   -0.1045  -0.2254
C16   -0.3006  0.0554   0.4776
C17   -0.2380  0.0798   0.3771
H18   0.3765   -0.1099  -0.3711
C19   -0.0380  0.0485   0.0589

SMILES: C#C/C=C/C=C/C=C/[SiH3]

---

atom  x (nm)   y (nm)   z (nm)
H1    0.0948   0.1739   -0.0340
H2    0.0340   0.0247   0.1490
N3    -0.1522  -0.0292  0.0732
H4    -0.1569  -0.1225  0.1122
C5    -0.0076  0.1395   -0.0225
H6    -0.0682  0.2138   0.0288
H7    0.2400   -0.1313  -0.0837
O8    0.1947   -0.0581  -0.0400
H9    -0.1985  -0.0348  -0.0168
F10   -0.0612  0.1214   -0.1494
C11   0.0679   -0.0986  -0.0189
C12   -0.0143  0.0082   0.0522
O13   0.0275   -0.2072  -0.0500

SMILES: N[C@H](CF)C(=O)O

---

atom  x (nm)   y (nm)   z (nm)
H1    0.0748   -0.2718  -0.1521
O2    -0.2085  -0.0572  -0.0473
H3    0.0077   0.1960   -0.2751
S4    -0.1277  -0.1532  0.0325
H5    -0.1681  -0.0161  0.2217
C6    0.0466   -0.0836  0.0350
H7    -0.0917  -0.1727  0.2668
C8    0.1439   -0.3232  -0.0872
H9    -0.0695  0.0658   -0.1816
N10   0.0190   0.2229   -0.0707
C11   0.0559   0.0475   0.1024
H12   0.1912   -0.4125  -0.1247
H13   0.1085   0.0788   -0.1916
H14   0.2399   -0.3416  0.1000
C15   0.0357   0.1727   0.0556
H16   0.0368   0.2513   0.1304
H17   -0.1715  0.3142   -0.0857
H18   -0.0395  0.3952   -0.1722
C19   -0.0653  0.3404   -0.0818
C20   -0.1664  -0.1235  0.2048
C21   0.0154   0.1348   -0.1855
H22   0.0743   0.0404   0.2086
O23   0.1272   -0.1761  0.1052
H24   -0.0488  0.4052   0.0040
H25   -0.2646  -0.1668  0.2223
H26   0.0723   -0.0817  -0.0706
C27   0.1725   -0.2852  0.0372

SMILES: C=CO[C@H](/C=C\N(C)C)[S@@](C)=O

---

atom  x (nm)   y (nm)   z (nm)
H1    -0.0468  0.1535   -0.1870
C2    -0.1409  -0.0399  -0.1707
C3    0.1799   0.0837   0.1503
H4    -0.2346  -0.0818  -0.1325
O5    0.2346   -0.0559  0.3421
C6    -0.0859  0.0148   0.1917
C7    -0.1243  -0.2299  -0.3365
H8    0.2824   0.1123   0.1330
C9    -0.0534  0.1003   0.0864
H10   -0.2182  -0.2732  -0.3020
H11   -0.0127  -0.1024  0.3570
C12   0.1455   -0.0018  0.2549
H13   0.3859   0.0860   0.3334
H14   -0.1118  -0.2565  -0.4414
C15   0.0801   0.1339   0.0673
H16   0.4076   -0.0556  0.2275
C17   0.3707   -0.0216  0.3243
C18   -0.1409  0.1112   -0.1513
H19   -0.2575  0.1152   0.0294
C20   -0.1606  0.1507   -0.0057
H21   -0.2038  -0.0338  -0.3760
C22   -0.1239  -0.0791  -0.3168
H23   0.1075   0.2017   -0.0125
Cl24  -0.1716  0.3310   0.0042
H25   -0.0606  -0.0845  -0.1114
H26   -0.0302  -0.0372  -0.3543
H27   0.4248   -0.0725  0.4035
H28   -0.1894  -0.0121  0.2085
C29   0.0121   -0.0363  0.2752
H30   -0.2206  0.1566   -0.2104
H31   -0.0435  -0.2767  -0.2801

SMILES: CCCC[C@H](Cl)c1ccc(OC)cc1